# Bond dissociation enthalpy by substituent (calculated, isolated molecules, 298.15 K, ±0.02 eV)

substituent: molecule; product; bond dissociation enthalpy (eV)
- bromo: CN1CCN(Br)CC1; CN1[CH]CN(Br)CC1 + [H]; 3.972
- fluoro: CN1CCN(F)CC1; CN1[CH]CN(F)CC1 + [H]; 4.003
- acetoxy: CC(=O)ON1CCN(C)CC1; CC(=O)ON1C[CH]N(C)CC1 + [H]; 4.004
- carbamoyl: CN1CCN(C(N)=O)CC1; CN1[CH]CN(C(N)=O)CC1 + [H]; 4.026
- hydroxy: CN1CCN(O)CC1; CN1[CH]CN(O)CC1 + [H]; 4.033
- acetamido: CC(=O)NN1CCN(C)CC1; CC(=O)NN1C[CH]N(C)CC1 + [H]; 4.033
- chloro: CN1CCN(Cl)CC1; CN1[CH]CN(Cl)CC1 + [H]; 4.034
- methoxy: CON1CCN(C)CC1; CON1C[CH]N(C)CC1 + [H]; 4.035
- hydroxymethyl: CN1CCN(CO)CC1; CN1[CH]CN(CO)CC1 + [H]; 4.036
- aminomethyl: CN1CCN(CN)CC1; CN1[CH]CN(CN)CC1 + [H]; 4.037
- formyl: CN1CCN(C=O)CC1; CN1[CH]CN(C=O)CC1 + [H]; 4.037
- ethyl: CCN1CCN(C)CC1; CCN1C[CH]N(C)CC1 + [H]; 4.041
- phenyl: CN1CCN(c2ccccc2)CC1; CN1[CH]CN(c2ccccc2)CC1 + [H]; 4.042
- nitro: CN1CCN([N+](=O)[O-])CC1; CN1[CH]CN([N+](=O)[O-])CC1 + [H]; 4.044
- ethynyl: C#CN1CCN(C)CC1; C#CN1C[CH]N(C)CC1 + [H]; 4.046
- amino: CN1CCN(N)CC1; CN1[CH]CN(N)CC1 + [H]; 4.047
- cyano: CN1CCN(C#N)CC1; CN1[CH]CN(C#N)CC1 + [H]; 4.048
- trifluoromethyl: CN1CCN(C(F)(F)F)CC1; CN1[CH]CN(C(F)(F)F)CC1 + [H]; 4.052
- dimethylamino: CN1CCN(N(C)C)CC1; CN1[CH]CN(N(C)C)CC1 + [H]; 4.054
- methylsulfonyl: CN1CCN(S(C)(=O)=O)CC1; CN1[CH]CN(S(C)(=O)=O)CC1 + [H]; 4.062